Relaxed molecules, calculated positions (Å). Atoms in the order of the SMILES, hydrogens last

{"atoms": ["C", "P", "C", "C", "C", "C", "O", "O", "C", "F", "F", "F", "H", "H", "H", "H", "H", "H", "H", "H", "H", "H"],
 "positions": [[0.494, 2.899, -1.424], [-0.166, 1.291, -2.028], [1.229, 0.818, -3.128], [0.268, 0.273, -0.586], [-0.64, -0.477, 0.037], [-0.344, -1.329, 1.228], [0.931, -1.085, 1.697], [-1.338, -0.975, 2.224], [-1.679, -1.962, 3.057], [-0.606, -2.536, 3.64], [-2.452, -1.476, 4.006], [-2.336, -2.953, 2.445], [-0.144, 3.275, -0.628], [0.48, 3.619, -2.242], [1.514, 2.806, -1.051], [1.249, 1.487, -3.988], [2.191, 0.874, -2.615], [1.079, -0.197, -3.492], [1.288, 0.284, -0.212], [-1.667, -0.514, -0.305], [-0.489, -2.387, 0.992], [1.139, -1.735, 2.371]]}

Bonds of each atom but hydrogen, with their lengths:
C1: P2 1.840, H13 1.087, H14 1.090, H15 1.090
P2: C1 1.840, C3 1.838, C4 1.818
C3: P2 1.838, H16 1.090, H17 1.092, H18 1.089
C4: P2 1.818, C5 1.332, H19 1.086
C5: C4 1.332, C6 1.494, H20 1.083
C6: C5 1.494, O7 1.380, O8 1.451, H21 1.094
O7: C6 1.380, H22 0.959
O8: C6 1.451, C9 1.336
C9: O8 1.336, F10 1.349, F11 1.317, F12 1.337
F10: C9 1.349
F11: C9 1.317
F12: C9 1.337

Double bond: C4=C5

SMILES: CP(C)/C=C/[C@@H](O)OC(F)(F)F

{"atoms": ["F", "C", "F", "F", "Si", "O", "C", "Si", "H", "H", "H", "H", "H", "H", "H"],
 "positions": [[0.269, 3.281, -1.774], [0.642, 2.148, -1.148], [1.829, 1.79, -1.664], [0.868, 2.477, 0.143], [-0.699, 0.779, -1.313], [-0.235, -0.549, -0.503], [-0.136, -0.6, 0.932], [0.088, -2.4, 1.439], [-1.922, 1.378, -0.755], [-0.81, 0.44, -2.734], [0.708, 0.007, 1.267], [-1.038, -0.18, 1.387], [0.215, -2.457, 2.909], [1.307, -2.937, 0.808], [-1.085, -3.179, 1.006]]}

Bonds of each atom but hydrogen, with their lengths:
F1: C2 1.347
C2: F1 1.347, F3 1.343, F4 1.351, Si5 1.923
F3: C2 1.343
F4: C2 1.351
Si5: C2 1.923, O6 1.623, H9 1.472, H10 1.465
O6: Si5 1.623, C7 1.439
C7: O6 1.439, Si8 1.883, H11 1.092, H12 1.094
Si8: C7 1.883, H13 1.477, H14 1.474, H15 1.473

SMILES: FC(F)(F)[SiH2]OC[SiH3]

{"atoms": ["C", "C", "C", "C", "C", "C", "C", "C", "C", "C", "C", "C", "F", "F", "F", "C", "C", "S", "H", "H", "H", "H", "H", "H", "H", "H", "H"],
 "positions": [[-1.024, 3.439, -5.286], [-1.462, 3.113, -4.212], [-1.991, 2.714, -2.912], [-1.069, 1.782, -2.176], [0.134, 1.273, -2.572], [0.716, 0.415, -1.601], [-0.046, 0.279, -0.471], [0.237, -0.516, 0.725], [-0.326, -0.19, 1.963], [-0.048, -0.948, 3.091], [0.808, -2.039, 2.997], [1.071, -2.889, 4.202], [2.277, -3.465, 4.155], [1.009, -2.184, 5.337], [0.174, -3.881, 4.314], [1.377, -2.376, 1.773], [1.088, -1.624, 0.646], [-1.494, 1.21, -0.609], [-0.647, 3.732, -6.234], [-2.167, 3.609, -2.312], [-2.963, 2.239, -3.054], [0.58, 1.513, -3.525], [1.677, -0.062, -1.724], [-0.973, 0.672, 2.048], [-0.484, -0.683, 4.043], [2.038, -3.228, 1.702], [1.511, -1.906, -0.307]]}

Bonds of each atom but hydrogen, with their lengths:
C1: C2 1.205, H19 1.061
C2: C1 1.205, C3 1.459
C3: C2 1.459, C4 1.503, H20 1.092, H21 1.091
C4: C3 1.503, C5 1.365, S18 1.721
C5: C4 1.365, C6 1.420, H22 1.079
C6: C5 1.420, C7 1.370, H23 1.080
C7: C6 1.370, C8 1.464, S18 1.727
C8: C7 1.464, C9 1.399, C17 1.399
C9: C8 1.399, C10 1.387, H24 1.081
C10: C9 1.387, C11 1.390, H25 1.080
C11: C10 1.390, C12 1.498, C16 1.391
C12: C11 1.498, F13 1.337, F14 1.338, F15 1.342
F13: C12 1.337
F14: C12 1.338
F15: C12 1.342
C16: C11 1.391, C17 1.385, H26 1.081
C17: C8 1.399, C16 1.385, H27 1.080
S18: C4 1.721, C7 1.727

Triple bond: C1#C2
Aromatic bonds: C4:C5, C4:S18, C5:C6, C6:C7, C7:S18, C8:C9, C8:C17, C9:C10, C10:C11, C11:C16, C16:C17

SMILES: C#CCc1ccc(-c2ccc(C(F)(F)F)cc2)s1

{"atoms": ["N", "C", "C", "C", "O", "C", "Br", "H", "H", "H", "H"],
 "positions": [[-2.415, -1.666, 0.874], [-1.286, -1.491, 0.68], [0.1, -1.277, 0.449], [0.554, -0.123, -0.07], [1.872, 0.008, -0.312], [-0.338, 0.998, -0.477], [0.33, 2.686, 0.235], [0.79, -2.071, 0.687], [2.081, 0.946, -0.402], [-0.338, 1.123, -1.557], [-1.347, 0.867, -0.107]]}

Bonds of each atom but hydrogen, with their lengths:
N1: C2 1.159
C2: N1 1.159, C3 1.421
C3: C2 1.421, C4 1.344, H8 1.079
C4: C3 1.344, O5 1.346, C6 1.489
O5: C4 1.346, H9 0.965
C6: C4 1.489, Br7 1.950, H10 1.087, H11 1.083
Br7: C6 1.950

Double bond: C3=C4
Triple bond: N1#C2

SMILES: N#C/C=C(/O)CBr

{"atoms": ["N", "C", "O", "C", "C", "O", "N", "C", "O", "C", "Si", "H", "H", "H", "H", "H", "H", "H", "H"],
 "positions": [[1.549, -1.001, -2.231], [1.01, -1.214, -1.01], [1.198, -2.21, -0.342], [0.056, -0.106, -0.544], [0.668, 1.283, -0.678], [1.117, 1.784, -1.683], [0.616, 1.874, 0.558], [0.073, 1.071, 1.562], [-0.039, 1.411, 2.71], [-0.341, -0.233, 0.928], [-2.172, -0.579, 1.214], [1.538, -0.069, -2.614], [2.244, -1.655, -2.545], [-0.797, -0.131, -1.229], [0.964, 2.802, 0.736], [0.224, -1.044, 1.393], [-2.453, -0.758, 2.645], [-2.519, -1.792, 0.453], [-2.936, 0.565, 0.676]]}

Bonds of each atom but hydrogen, with their lengths:
N1: C2 1.352, H12 1.008, H13 1.005
C2: N1 1.352, O3 1.214, C4 1.535
O3: C2 1.214
C4: C2 1.535, C5 1.524, C10 1.530, H14 1.094
C5: C4 1.524, O6 1.209, N7 1.371
O6: C5 1.209
N7: C5 1.371, C8 1.396, H15 1.007
C8: N7 1.396, O9 1.203, C10 1.508
O9: C8 1.203
C10: C4 1.530, C8 1.508, Si11 1.885, H16 1.092
Si11: C10 1.885, H17 1.469, H18 1.473, H19 1.477

Double bonds: C2=O3, C5=O6, C8=O9

SMILES: NC(=O)[C@@H]1C(=O)NC(=O)[C@H]1[SiH3]

{"atoms": ["C", "C", "C", "C", "C", "C", "C", "F", "C", "O", "H", "H", "H", "H", "H", "H", "H", "H", "H", "H", "H", "H", "H"],
 "positions": [[2.386, 0.063, -1.434], [1.47, 0.776, -0.45], [-0.006, 0.771, -0.882], [-0.892, 1.578, 0.072], [-1.196, 0.613, 1.229], [-1.388, -0.736, 0.537], [-1.027, -1.96, 1.338], [0.287, -1.85, 1.785], [-0.555, -0.638, -0.746], [-0.379, -1.558, -1.506], [2.346, 0.54, -2.413], [3.417, 0.09, -1.086], [2.094, -0.978, -1.561], [1.777, 1.819, -0.343], [1.561, 0.319, 0.538], [-0.077, 1.1, -1.919], [-0.411, 2.497, 0.407], [-1.822, 1.852, -0.428], [-2.064, 0.917, 1.809], [-0.343, 0.556, 1.906], [-2.426, -0.853, 0.208], [-1.661, -2.066, 2.218], [-1.09, -2.854, 0.718]]}

Bonds of each atom but hydrogen, with their lengths:
C1: C2 1.522, H11 1.090, H12 1.088, H13 1.089
C2: C1 1.522, C3 1.538, H14 1.092, H15 1.092
C3: C2 1.538, C4 1.532, C9 1.518, H16 1.090
C4: C3 1.532, C5 1.537, H17 1.090, H18 1.091
C5: C4 1.537, C6 1.528, H19 1.087, H20 1.090
C6: C5 1.528, C7 1.507, C9 1.533, H21 1.095
C7: C6 1.507, F8 1.392, H22 1.090, H23 1.090
F8: C7 1.392
C9: C3 1.518, C6 1.533, O10 1.206
O10: C9 1.206

Double bond: C9=O10

SMILES: CC[C@@H]1CC[C@H](CF)C1=O